Calculated isomers (isolated molecules, 298.15 K)

C7H12N2O3 (±0.01 eV)

isomer: relative enthalpy (eV)
- CC(=O)N[C@@H](O)[C@H](O)CCC#N: 0.000
- CC(=O)N[C@@H](O)[C@@H](O)CCC#N: 0.026

C7H16BNO3 (±0.01 eV)

- CC[C@@H]1C[C@@H](B(O)O)O[C@H]1NC: 0.000
- CC[C@@H]1C[C@H](B(O)O)O[C@H]1NC: 0.051
- CC[C@@H]1C[C@H](B(O)O)O[C@@H]1NC: 0.093
- CC[C@@H]1C[C@@H](B(O)O)O[C@@H]1NC: 0.101

C14H22BFN2O5 (±0.014 eV)

- CO[C@@H]1O[C@@H](CCC[C@@H](C)OCc2cncc(B(O)O)n2)[C@H]1F: 0.000
- CO[C@@H]1O[C@@H](CCC[C@H](C)OCc2cncc(B(O)O)n2)[C@H]1F: 0.062
- CO[C@@H]1O[C@@H](CCC[C@H](C)OCc2cncc(B(O)O)n2)[C@@H]1F: 0.153
- CO[C@@H]1O[C@H](CCC[C@@H](C)OCc2cncc(B(O)O)n2)[C@@H]1F: 0.168

C10H13NO3 (±0.03 eV)

- COC(=O)COc1cccc(CN)c1: 0.000
- CO[C@@H](O)CC(=O)Cc1ccncc1: 0.035
- COCC(=O)Nc1cccc(OC)c1: 0.060
- C=CO[C@@H](Cc1cc[nH]c1)C(=O)OC: 0.656
- CO/C(C[C@@H]1CO1)=N/Cc1ccco1: 2.132

C7H11FO (±0.018 eV)

- CC(=O)C/C=C(\C)CF: 0.000
- CC/C=C/C(=O)CCF: 0.005
- CC(=O)C/C=C/CCF: 0.052
- C=C(C)/C=C(\O)CCF: 0.310
- O=C(CCF)C1CCC1: 0.325
- O=C(CF)CC1CCC1: 0.426
- OCC/C=C/C=C/CF: 0.677
- C=C(/C=C/CF)CCO: 0.683
- O/C(=C\F)CC1CCC1: 0.822
- C=C(C)CO/C=C/CF: 1.004
- C=C(CC)CO/C=C\F: 1.243
- OCCCC=C=CCF: 1.371

C13H25FOP2S (±0.012 eV)

- CP(C)[C@@H]1CCC[C@]2(F)[C@H](P(C)C)SCC[C@]12O: 0.000
- CP(C)[C@@H]1CCC[C@@]2(F)[C@H](P(C)C)SCC[C@@]12O: 0.117
- CP(C)[C@@H]1CCC[C@]2(F)[C@H](P(C)C)SCC[C@@]12O: 0.135
- CP(C)[C@@H]1SCC[C@]2(O)[C@H](P(C)C)CCC[C@@]12F: 0.290

C12H18O2 (±0.03 eV)

- CCOc1cccc(OC(C)(C)C)c1: 0.000
- COc1ccc(COCC(C)C)cc1: 0.399
- COC(=O)/C=C/C=C/C=C/C(C)(C)C: 0.460

C5H11N5O (±0.02 eV)

- CN[C@@H](N)OCc1ncn[nH]1: 0.000
- CCNc1nc(N)[nH]c1NO: 0.918
- CN(C)[C@@H](CO)c1nnn[nH]1: 1.122
- CC(C)(C)n1nnnc1NO: 2.105